## Electron affinities of radicals (computed, gas phase, 298.15 K, machine-learned potential, ±1.9 kJ/mol)

radical,anion,electron affinity (kJ/mol)
C=CO[CH]S(C)(=O)=O,C=CO[CH-]S(C)(=O)=O,204
C=COC[S],C=COC[S-],234
[CH2]S(=O)(=O)COC=C,C=COCS([CH2-])(=O)=O,243